**Conformers, computed (gas phase, atoms numbered as in the SMILES, hydrogens last, ±0.1 kcal/mol)**

COC(=O)c1cc(C(=O)[C@@]2(O)C[C@H](C)CN2)cc2nn[nH]c12:

conformer,shape,relative energy (kcal/mol)
1,C1-O2-C3-O4 1°; O2-C3-C5-C6 0°; C6-C7-C8-O9 166°; C7-C8-C10-O11 -174°; C8-C10-O11-H27 -7°; hydrogen bond O11-H···O9 1.91 Å,0.00
2,C1-O2-C3-O4 0°; O2-C3-C5-C6 -1°; C6-C7-C8-O9 -1°; C7-C8-C10-O11 -51°; C8-C10-O11-H27 -98°; hydrogen bond N16-H···O9 2.07 Å,0.77
3,C1-O2-C3-O4 -1°; O2-C3-C5-C6 -1°; C6-C7-C8-O9 -173°; C7-C8-C10-O11 -58°; C8-C10-O11-H27 -114°; hydrogen bond N16-H···O9 2.13 Å,1.15
4,C1-O2-C3-O4 0°; O2-C3-C5-C6 179°; C6-C7-C8-O9 -13°; C7-C8-C10-O11 -177°; C8-C10-O11-H27 -4°; hydrogen bond O11-H···O9 1.91 Å,1.70
5,C1-O2-C3-O4 0°; O2-C3-C5-C6 178°; C6-C7-C8-O9 -20°; C7-C8-C10-O11 -174°; C8-C10-O11-H27 -8°; hydrogen bond O11-H···O9 1.92 Å,1.73

COC(=O)c1cc(C(=O)Nc2ccccn2)n[nH]1:

conformer,shape,relative energy (kcal/mol)
1,C1-O2-C3-O4 0°; O2-C3-C5-C6 0°; C6-C7-C8-O9 0°; C7-C8-N10-C11 180°; C8-N10-C11-C12 1°,0.00
2,C1-O2-C3-O4 0°; O2-C3-C5-C6 -180°; C6-C7-C8-O9 1°; C7-C8-N10-C11 -180°; C8-N10-C11-C12 -1°,1.17

COC(=O)c1cc(C(=O)Nc2nnsn2)c[nH]1:

conformer,shape,relative energy (kcal/mol)
1,C1-O2-C3-O4 0°; O2-C3-C5-C6 0°; C6-C7-C8-O9 -176°; C7-C8-N10-C11 179°; C8-N10-C11-N12 -175°,0.00
2,C1-O2-C3-O4 0°; O2-C3-C5-C6 180°; C6-C7-C8-O9 -180°; C7-C8-N10-C11 -180°; C8-N10-C11-N12 -179°,1.18
3,C1-O2-C3-O4 0°; O2-C3-C5-C6 0°; C6-C7-C8-O9 0°; C7-C8-N10-C11 180°; C8-N10-C11-N12 -180°,1.22
4,C1-O2-C3-O4 0°; O2-C3-C5-C6 -1°; C6-C7-C8-O9 180°; C7-C8-N10-C11 -180°; C8-N10-C11-N12 0°,1.98

COC(=O)c1cc(C(=O)OCCO)cc2nccnc12:

conformer,shape,relative energy (kcal/mol)
1,C1-O2-C3-O4 -4°; O2-C3-C5-C6 127°; C6-C7-C8-O9 179°; C7-C8-O10-C11 176°; C8-O10-C11-C12 71°; hydrogen bond O13-H···O9 1.93 Å,0.00
2,C1-O2-C3-O4 -4°; O2-C3-C5-C6 130°; C6-C7-C8-O9 -178°; C7-C8-O10-C11 -176°; C8-O10-C11-C12 -71°; hydrogen bond O13-H···O9 1.93 Å,0.01
3,C1-O2-C3-O4 -3°; O2-C3-C5-C6 127°; C6-C7-C8-O9 1°; C7-C8-O10-C11 180°; C8-O10-C11-C12 90°; hydrogen bond O13-H···O9 2.19 Å,0.32
4,C1-O2-C3-O4 -1°; O2-C3-C5-C6 78°; C6-C7-C8-O9 -2°; C7-C8-O10-C11 178°; C8-O10-C11-C12 89°; hydrogen bond O13-H···O9 2.10 Å,0.89
5,C1-O2-C3-O4 -4°; O2-C3-C5-C6 125°; C6-C7-C8-O9 -1°; C7-C8-O10-C11 -180°; C8-O10-C11-C12 81°,1.35

COC(=O)c1cc(C(=O)SC)c2ccc(S(C)(=O)=O)cc2c1:

conformer,shape,relative energy (kcal/mol)
1,C1-O2-C3-O4 0°; O2-C3-C5-C6 -179°; C6-C7-C8-O9 -141°; C7-C8-S10-C11 -178°; C14-C15-S16-C17 -81°,0.00
2,C1-O2-C3-O4 0°; O2-C3-C5-C6 -179°; C6-C7-C8-O9 -141°; C7-C8-S10-C11 -178°; C14-C15-S16-C17 81°,0.15
3,C1-O2-C3-O4 0°; O2-C3-C5-C6 0°; C6-C7-C8-O9 142°; C7-C8-S10-C11 178°; C14-C15-S16-C17 82°,0.16
4,C1-O2-C3-O4 -1°; O2-C3-C5-C6 1°; C6-C7-C8-O9 -142°; C7-C8-S10-C11 -178°; C14-C15-S16-C17 78°,0.34

COC(=O)c1cc(C(=O)c2conn2)c(C)o1:

conformer,shape,relative energy (kcal/mol)
1,C1-O2-C3-O4 0°; O2-C3-C5-C6 1°; C6-C7-C8-O9 -177°; C7-C8-C10-C11 -179°,0.00
2,C1-O2-C3-O4 0°; O2-C3-C5-C6 -179°; C6-C7-C8-O9 -177°; C7-C8-C10-C11 -178°,0.26
3,C1-O2-C3-O4 0°; O2-C3-C5-C6 0°; C6-C7-C8-O9 -24°; C7-C8-C10-C11 168°,2.37
4,C1-O2-C3-O4 1°; O2-C3-C5-C6 180°; C6-C7-C8-O9 25°; C7-C8-C10-C11 -168°,2.55